**Electron affinities of radicals, calculated (isolated molecules, 298.15 K, ±1.9 kJ/mol)**

radical: anion; electron affinity (kJ/mol)
- C=Cc1cscc1[NH]: C=Cc1cscc1[NH-]; 153